Molecules in contact (computed, gas phase, best geometry found, against the relaxed molecules far apart, machine-learned potential, ±0.4 kJ/mol):

{"pair": "CC=S with phenol (Oc1ccccc1)", "binding_energy_kj_per_mol": 28, "closest_contact": "S···H 2.41 Å"}

20
CC=S and Oc1ccccc1, binding energy 28 kJ/mol
C -1.45 -2.17 2.70
C -1.45 -0.87 1.97
S -2.74 0.08 1.75
H -2.44 -2.41 3.07
H -1.09 -2.96 2.04
H -0.75 -2.11 3.54
H -0.49 -0.56 1.57
O -0.26 1.96 0.68
C 0.32 1.36 -0.40
C -0.38 0.52 -1.25
C 0.27 -0.07 -2.33
C 1.62 0.17 -2.56
C 2.32 1.02 -1.70
C 1.67 1.61 -0.62
H -1.16 1.63 0.79
H -1.43 0.34 -1.08
H -0.28 -0.72 -2.99
H 2.13 -0.29 -3.39
H 3.37 1.22 -1.86
H 2.20 2.27 0.06